Vibrations, calculated (isolated molecules, harmonic):

COC1=CCC[C@H]1SC, C7H12OS

Harmonic vibrations (cm^-1): 63, 102, 121, 181, 195, 216, 222, 280, 282, 354, 466, 571, 657, 669, 718, 749, 790, 857, 917, 935, 978, 983, 1001, 1047, 1057, 1086, 1174, 1185, 1198, 1224, 1256, 1269, 1289, 1324, 1331, 1354, 1383, 1472, 1478, 1487, 1496, 1500, 1514, 1516, 1693, 3021, 3028, 3040, 3058, 3074, 3080, 3087, 3117, 3126, 3143, 3161, 3217
Zero-point energy: 112.6 kcal/mol
Entropy at 298.15 K (vibrations below 60 cm^-1 counted as 60): 409.6 J/(mol K)
Rotational constants (GHz): 1.785, 1.201, 0.915

COC1=CCC[C@H]1[SiH3], C6H12OSi

Harmonic vibrations (cm^-1): 90, 98, 150, 150, 214, 251, 270, 285, 457, 475, 551, 634, 664, 676, 776, 784, 863, 926, 941, 953, 963, 968, 974, 1024, 1060, 1088, 1161, 1186, 1199, 1219, 1231, 1264, 1286, 1325, 1346, 1375, 1477, 1492, 1500, 1512, 1515, 1688, 2238, 2246, 2263, 3004, 3018, 3026, 3035, 3080, 3094, 3109, 3161, 3222
Zero-point energy: 103.7 kcal/mol
Entropy at 298.15 K (vibrations below 60 cm^-1 counted as 60): 392.9 J/(mol K)
Rotational constants (GHz): 2.010, 1.587, 0.942

CO[C@H]1CCC=C1Cc1ccccc1, C13H16O

Harmonic vibrations (cm^-1): 22, 35, 58, 93, 100, 165, 202, 216, 260, 277, 355, 401, 410, 452, 483, 536, 568, 628, 650, 676, 711, 776, 806, 839, 853, 858, 887, 925, 931, 954, 978, 987, 1003, 1019, 1022, 1049, 1050, 1074, 1098, 1152, 1168, 1171, 1182, 1188, 1198, 1209, 1228, 1230, 1255, 1289, 1302, 1329, 1339, 1342, 1361, 1370, 1405, 1477, 1480, 1488, 1489, 1500, 1508, 1516, 1532, 1633, 1652, 1707, 2958, 2994, 3032, 3046, 3052, 3055, 3078, 3096, 3114, 3136, 3167, 3175, 3185, 3186, 3193, 3205
Zero-point energy: 162.7 kcal/mol
Entropy at 298.15 K (vibrations below 60 cm^-1 counted as 60): 474.8 J/(mol K)
Rotational constants (GHz): 1.131, 0.480, 0.392

CO[C@H]1CCC=C1N, C6H11NO

Harmonic vibrations (cm^-1): 99, 110, 193, 224, 245, 315, 379, 408, 483, 549, 615, 673, 714, 801, 847, 886, 944, 988, 1020, 1051, 1078, 1131, 1156, 1180, 1191, 1217, 1232, 1282, 1309, 1316, 1343, 1375, 1440, 1479, 1490, 1502, 1516, 1518, 1644, 1724, 2961, 2998, 3022, 3054, 3059, 3073, 3114, 3138, 3196, 3550, 3655
Zero-point energy: 105.1 kcal/mol
Entropy at 298.15 K (vibrations below 60 cm^-1 counted as 60): 368.4 J/(mol K)
Rotational constants (GHz): 3.011, 1.854, 1.207

COCC1=CCCC1, C7H12O

Harmonic vibrations (cm^-1): 56, 87, 136, 172, 235, 264, 368, 425, 503, 599, 701, 819, 834, 882, 904, 925, 950, 959, 1025, 1047, 1073, 1137, 1154, 1181, 1186, 1220, 1239, 1260, 1277, 1316, 1330, 1336, 1382, 1392, 1477, 1489, 1492, 1494, 1498, 1512, 1518, 1700, 2994, 2998, 3020, 3024, 3055, 3056, 3080, 3082, 3090, 3115, 3138, 3184
Zero-point energy: 112.1 kcal/mol
Entropy at 298.15 K (vibrations below 60 cm^-1 counted as 60): 378.6 J/(mol K)
Rotational constants (GHz): 4.148, 1.252, 1.191

COCC1=CCC[C@H]1[C@H]1CO1, C9H14O2

Harmonic vibrations (cm^-1): 36, 76, 78, 98, 152, 160, 231, 257, 265, 325, 391, 444, 477, 561, 668, 706, 803, 836, 856, 871, 914, 937, 950, 955, 982, 1013, 1040, 1068, 1104, 1123, 1140, 1159, 1172, 1176, 1186, 1218, 1223, 1262, 1262, 1286, 1296, 1303, 1327, 1336, 1377, 1392, 1454, 1477, 1491, 1492, 1499, 1508, 1516, 1533, 1700, 2997, 3000, 3031, 3056, 3057, 3067, 3080, 3082, 3108, 3111, 3114, 3143, 3183, 3206
Zero-point energy: 136.4 kcal/mol
Entropy at 298.15 K (vibrations below 60 cm^-1 counted as 60): 439.0 J/(mol K)
Rotational constants (GHz): 1.294, 0.971, 0.660